# Bonds broken and formed (calculated, isolated molecules, 298.15 K, bond dissociation enthalpies in kJ/mol, machine-learned potential, ±2 kJ/mol)

C=C(C)C(C)OS(C)(=O)=O + OO → C=C(C)O + CC(O)OS(C)(=O)=O: ΔH -271.2 kJ/mol
  broken: C-C in C=C(C)C(C)OS(C)(=O)=O 407.8, O-O in OO 209.5
  formed: C-O in C=C(C)O 458.8, C-O in CC(O)OS(C)(=O)=O 429.7

CC(=O)c1cccc(NCC#N)c1 + F → CC(=O)F + N#CCNc1ccccc1: ΔH 0.3 kJ/mol
  broken: C-C in CC(=O)c1cccc(NCC#N)c1 410.6, F-H in F 570.3
  formed: C-F in CC(=O)F 509.2, C-H in N#CCNc1ccccc1 471.4

C=CC(CC(C)=O)OC(=O)C[SiH3] + N → CC(=O)CN + C=CCOC(=O)C[SiH3]: ΔH 50.6 kJ/mol
  broken: C-C in C=CC(CC(C)=O)OC(=O)C[SiH3] 287.3, N-H in N 448.6
  formed: C-N in CC(=O)CN 337.7, C-H in C=CCOC(=O)C[SiH3] 347.6